Enthalpies of homolysis of COc1cc(C2CC2)[nH]n1 (calculated, gas phase, 298.15 K, from a machine-learned potential, ±2 kJ/mol)

bond	radicals formed	enthalpy of homolysis (kJ/mol)
C-O	methyl radical, [CH3] + [O]c1cc(C2CC2)[nH]n1	269.2
C-O	methoxy radical, C[O] + [c]1cc(C2CC2)[nH]n1	450.0
C-C	COc1c[c][nH]n1 + [CH]1CC1	500.9
C-H	[CH2]Oc1cc(C2CC2)[nH]n1 + hydrogen atom, [H]	411.7
C-H	COc1[c]c(C2CC2)[nH]n1 + hydrogen atom, [H]	508.3
C-H	COc1cc([C]2CC2)[nH]n1 + hydrogen atom, [H]	411.0
C-H	COc1cc(C2[CH]C2)[nH]n1 + hydrogen atom, [H]	454.7
N-H	COC1=N[N]C(C2CC2)=C1 + hydrogen atom, [H]	393.7